Bond lengths and angles of C=CC/C(CSC)=N/C, calculated (isolated molecules, atoms numbered as in the SMILES, hydrogens last)

bond,length (Å)
C1=C2,1.332
C2-C3,1.501
C3-C4,1.511
C4-C5,1.509
C5-S6,1.813
S6-C7,1.801
C4=N8,1.274
N8-C9,1.458

angle,value (degrees)
C1-C2-C3,124.2
C2-C3-C4,110.9
C3-C4-C5,115.9
C3-C4-N8,118.2
C5-C4-N8,126.0
C4-C5-S6,112.2
C5-S6-C7,100.2
C4-N8-C9,119.7